# Reaction thermochemistry, computed (gas phase, 298.15 K, ±3 kJ/mol)

reaction: type; reaction enthalpy (kJ/mol)
CC(=O)c1cn[nH]n1 + C#N ⇌ CC(O)(C#N)c1cn[nH]n1: addition of hydrogen cyanide to the carbonyl group; -28
CC(C)(C)c1c(S)cccc1Cc1ccccc1 + C ⇌ CC(C)C + Cc1c(S)cccc1Cc1ccccc1: exchange of groups with methane; -49
CN(C)c1cccc(C(=O)OCCN)c1 + ClCl ⇌ CN(CCl)c1cccc(C(=O)OCCN)c1 + Cl: chlorination of a saturated carbon; -138
OCC1=CC(c2ccccc2)C1 + Cl ⇌ OCC1CC(c2ccccc2)C1Cl: addition of hydrogen chloride to the C=C bond; -86
Cc1ccc(CCC(Cl)C(F)(F)F)cc1 + ClCl ⇌ Cc1ccc(CC(Cl)C(Cl)C(F)(F)F)cc1 + Cl: chlorination of a saturated carbon; -110
NC(C(=O)O)C(=O)OCF + O ⇌ NC(C(=O)O)C(=O)O + OCF: hydrolysis of the C(=O)-O bond; -13